# Conformers of CC(C)[C@@H]1CCC[C@@H]1/N=N/[C@H]1CCCS1 (computed, isolated molecules, atoms numbered as in the SMILES, hydrogens last, from a machine-learned potential, ±0.4 kJ/mol)

{"conformer": "1", "shape": "C1-C2-C4-C5 -60°; C7-C8-N9-N10 130°; N9-N10-C11-C12 142°", "energy_above_the_lowest_kj_per_mol": 0.0}
{"conformer": "2", "shape": "C1-C2-C4-C5 178°; C7-C8-N9-N10 128°; N9-N10-C11-C12 136°", "energy_above_the_lowest_kj_per_mol": 4.9}
{"conformer": "3", "shape": "C1-C2-C4-C5 175°; C7-C8-N9-N10 -14°; N9-N10-C11-C12 127°", "energy_above_the_lowest_kj_per_mol": 11.8}
{"conformer": "4", "shape": "C1-C2-C4-C5 -86°; C7-C8-N9-N10 133°; N9-N10-C11-C12 135°", "energy_above_the_lowest_kj_per_mol": 14.6}
{"conformer": "5", "shape": "C1-C2-C4-C5 53°; C7-C8-N9-N10 120°; N9-N10-C11-C12 130°", "energy_above_the_lowest_kj_per_mol": 16.8}